**Computed geometry (isolated molecules, Å, at the energy minimum)**

CNc1cc(C(=O)Nc2ccccc2)sc1N, C12H13N3OS:

30
CNc1cc(C(=O)Nc2ccccc2)sc1N C12H13N3OS
C 0.81 -1.52 -2.29
H 3.31 -2.99 -4.05
H -2.13 1.31 0.96
C -0.23 -1.66 -3.22
H -3.29 2.69 2.49
H -0.78 -2.38 -5.15
C 0.03 -2.28 -4.44
C 2.08 -2.01 -2.61
O -1.52 -0.19 -1.11
N -1.57 2.27 3.60
H -2.01 3.90 2.29
N 1.07 1.29 4.32
S 1.08 -0.03 1.86
H -0.99 2.66 4.33
H 2.88 -1.90 -1.89
C 0.43 1.01 3.09
N 0.65 -0.92 -1.04
C -0.81 1.49 2.75
C 2.32 -2.62 -3.82
C -1.21 1.04 1.46
H -2.94 3.81 3.80
C -0.29 0.24 0.85
H 1.49 -0.88 -0.48
H 1.48 -3.24 -5.70
C -0.46 -0.31 -0.52
H -1.21 -1.28 -2.98
C -2.49 3.22 3.01
C 1.29 -2.76 -4.75
H 0.95 0.56 5.01
H 2.06 1.48 4.22

Rotational constants (GHz): 1.195, 0.180, 0.158

CNc1cc(/C(Br)=N\O)ns1, C5H6BrN3OS:

17
CNc1cc(/C(Br)=N\O)ns1 C5H6BrN3OS
H 1.86 -2.26 1.60
N -1.39 0.99 -1.47
H -1.60 1.94 -1.21
N 2.77 -0.88 2.59
H -3.12 -0.23 -1.45
C 1.07 -0.17 0.92
C -2.44 0.26 -2.15
S -0.41 -1.38 -0.61
H 0.49 1.91 0.48
H -3.00 0.94 -2.78
H -1.99 -0.50 -2.79
C 2.10 0.00 1.95
O 2.54 -2.20 2.30
C 0.35 0.86 0.28
N 0.77 -1.42 0.54
Br 2.52 1.78 2.43
C -0.54 0.34 -0.63

Rotational constants (GHz): 1.242, 0.390, 0.298

CNc1cc(C(C)(C)C)c(Br)cc1Br, C11H15Br2N:

29
CNc1cc(C(C)(C)C)c(Br)cc1Br C11H15Br2N
C 0.45 1.88 -0.35
C 0.83 0.91 -2.51
H 0.91 -1.35 -3.72
H 0.36 -3.49 -3.16
H 0.04 -1.71 1.73
N 0.38 -1.44 -2.88
H 1.06 1.79 2.55
H -2.46 1.01 1.28
H 0.42 0.55 3.63
C 0.25 -2.78 -2.34
H -0.26 -1.40 -0.33
C -0.41 0.43 1.64
H 1.60 0.12 2.39
C 0.84 2.01 -1.68
C -0.80 -1.03 1.90
H -1.97 1.07 2.98
H -1.64 -1.35 1.28
H -1.46 2.34 1.87
H -0.73 -2.92 -1.90
H 1.16 2.96 -2.06
C -1.65 1.27 1.96
C 0.43 -0.35 -2.04
H -1.10 -1.13 2.94
H 1.01 -3.00 -1.58
C 0.74 0.75 2.60
C 0.05 -0.43 -0.70
Br 0.54 3.52 0.62
Br 1.38 1.11 -4.31
C 0.04 0.65 0.19

Rotational constants (GHz): 0.530, 0.250, 0.177

CNc1cc(C(C)(C)CC(C)=O)c(S(C)(=O)=O)c(/C(=N/O)SC)n1, C15H23N3O4S2:

47
CNc1cc(C(C)(C)CC(C)=O)c(S(C)(=O)=O)c(/C(=N/O)SC)n1 C15H23N3O4S2
H 0.66 0.21 -2.50
H 2.66 -0.41 -3.62
C 1.74 -0.77 -0.94
H 3.74 -1.88 3.65
N 1.93 -0.94 0.37
H -1.87 1.98 3.66
C -0.25 0.60 -0.61
H -0.79 3.28 -0.20
C 0.71 0.04 -1.44
C 3.15 -2.61 3.11
C -1.31 1.49 -1.31
H -3.18 0.55 -0.74
O -1.20 -0.65 2.94
H 3.25 -2.07 -3.60
C 2.49 -1.40 -3.20
H 1.86 -0.69 4.80
C -0.12 0.29 0.78
O -1.89 -0.79 -3.39
H -2.25 2.46 0.41
O -2.67 0.53 1.37
H 3.41 -2.60 2.06
C -2.27 -0.68 -2.24
O 2.08 0.24 4.59
C -1.68 2.72 -0.48
H -2.31 3.37 -1.08
H -0.66 1.28 -3.40
N 2.61 -1.39 -1.76
H 3.31 -1.95 -1.31
S 1.37 -2.26 3.29
C -2.45 -1.87 -1.34
C 1.03 -0.41 1.19
H -3.16 1.25 -2.37
H -0.11 1.87 3.35
H -2.11 -2.77 -1.84
C -0.75 2.04 -2.63
H -1.91 -1.72 -0.40
H -1.17 2.78 2.22
C -2.59 0.68 -1.64
H -1.46 2.78 -3.01
S -1.39 0.43 2.02
C -1.09 1.93 2.90
H 1.51 -1.75 -3.52
H 0.21 2.53 -2.48
H -3.50 -1.97 -1.07
N 1.73 0.43 3.28
H 3.30 -3.59 3.54
C 1.38 -0.61 2.62

Rotational constants (GHz): 0.294, 0.179, 0.138

CNc1cc([C@](C)(CCl)OC)ccn1, C10H15ClN2O:

29
CNc1cc([C@](C)(CCl)OC)ccn1 C10H15ClN2O
C 2.25 0.30 -1.73
H 1.57 1.77 0.96
H 2.90 0.69 -0.96
C -0.79 -1.17 1.45
N -0.29 -0.57 2.52
H -0.81 2.56 -0.44
H -0.87 2.83 -2.20
C -1.79 -2.80 2.97
Cl 2.43 -1.47 -1.73
H 0.91 0.95 3.20
C 0.90 0.93 1.06
C 0.81 0.75 -1.45
H -0.92 -1.31 -0.70
C -0.12 0.29 -2.57
H -0.05 -0.79 -2.70
H -0.83 -3.16 3.36
C 0.38 0.28 -0.07
H -1.16 0.54 -2.35
H 2.56 0.67 -2.70
H -2.49 -3.63 2.91
C -0.24 2.90 -1.31
H 0.05 3.93 -1.17
H -1.77 -2.84 0.88
C 0.53 0.47 2.31
H 0.18 0.77 -3.49
N -1.66 -2.22 1.65
H -2.17 -2.06 3.67
O 0.96 2.17 -1.47
C -0.48 -0.77 0.13

Rotational constants (GHz): 0.866, 0.408, 0.343

CNc1cc(C(C)=O)nc(C)c1/C=N/O, C10H13N3O2:

28
CNc1cc(C(C)=O)nc(C)c1/C=N/O C10H13N3O2
H 2.32 -1.36 -3.43
H 1.53 0.55 -2.43
H 0.47 -2.38 -0.46
C -0.63 1.02 0.86
C 0.14 1.02 -0.32
C -0.97 -2.50 1.75
H -1.77 2.86 0.80
O 1.29 3.74 -2.38
C 1.76 -1.57 -2.52
C -1.12 2.31 1.48
C 0.46 2.29 -0.95
C 0.19 -1.39 -0.14
H -2.70 -1.77 2.77
H -1.68 2.06 2.37
H 1.80 3.69 -3.19
H 0.10 3.20 -0.48
N -0.98 -0.08 1.51
H 0.92 -2.22 -2.78
H -0.29 2.96 1.75
H 2.40 -2.10 -1.83
H -1.24 -1.72 3.72
H -2.02 -3.30 3.41
N 1.14 2.39 -2.03
N 1.30 -0.31 -1.97
C -1.79 -2.32 3.00
C -0.57 -1.26 1.00
O -0.63 -3.59 1.35
C 0.56 -0.23 -0.85

Rotational constants (GHz): 0.985, 0.382, 0.277